Conformers, calculated (isolated molecules, atoms numbered as in the SMILES, hydrogens last, machine-learned potential, ±0.1 kcal/mol):

**N#Cc1ccc([C@@H]2N[C@H]2Br)cc1**

{"conformer": "1", "shape": "C5-C6-C7-N8 -169°", "delta_e_kcal_per_mol": 0.00}
{"conformer": "2", "shape": "C5-C6-C7-N8 124°", "delta_e_kcal_per_mol": 3.46}

19
N#Cc1ccc([C@@H]2N[C@H]2Br)cc1 conformer 1, 0.00 kcal/mol
N 0.5982 0.0062 -4.9765
C 0.5157 -0.0071 -3.8213
C 0.4144 -0.0198 -2.3906
C 1.3104 0.7279 -1.6247
C 1.2070 0.7123 -0.2423
C 0.2168 -0.0417 0.3871
C 0.1063 -0.0070 1.8654
N -0.7776 -1.0065 2.5013
C -1.1567 0.3814 2.5346
Br -1.0623 1.3504 4.1796
C -0.6709 -0.7914 -0.3842
C -0.5759 -0.7817 -1.7676
H 2.0764 1.3110 -2.1141
H 1.9003 1.2911 0.3533
H 1.0068 0.2695 2.3989
H -0.3963 -1.3002 3.3928
H -2.0318 0.6593 1.9667
H -1.4218 -1.3905 0.1110
H -1.2587 -1.3633 -2.3693

19
N#Cc1ccc([C@@H]2N[C@H]2Br)cc1 conformer 2, 3.46 kcal/mol
N -1.1983 -4.7855 -0.3038
C -0.9456 -3.6554 -0.2938
C -0.6287 -2.2562 -0.2846
C -1.3817 -1.3769 0.4944
C -1.0670 -0.0252 0.5010
C -0.0060 0.4591 -0.2632
C 0.3277 1.9107 -0.2702
N 1.6876 2.3600 0.0967
C 0.5844 2.6135 0.9960
Br 0.0684 4.4358 1.2352
C 0.7379 -0.4278 -1.0425
C 0.4339 -1.7808 -1.0557
H -2.2018 -1.7549 1.0867
H -1.6481 0.6601 1.1028
H -0.0909 2.4943 -1.0808
H 2.2376 1.5832 0.4508
H 0.5230 2.0705 1.9272
H 1.5588 -0.0547 -1.6401
H 1.0090 -2.4699 -1.6561

**CN(C)c1nnsc1C#Cc1nnc(C#N)o1**

{"conformer": "1", "shape": "C1-N2-C4-N5 -170°", "delta_e_kcal_per_mol": 0.00}
{"conformer": "2", "shape": "C1-N2-C4-N5 -17°", "delta_e_kcal_per_mol": 0.01}
{"conformer": "3", "shape": "C1-N2-C4-N5 -169°", "delta_e_kcal_per_mol": 0.46}

**CN(CN(C)c1c(Cl)cc(F)c2ccnnc12)c1nncc(Br)n1**

{"conformer": "1", "shape": "C1-N2-C3-N4 -92°; N2-C3-N4-C5 93°; C3-N4-C6-C7 129°; C1-N2-C18-N19 -8°", "delta_e_kcal_per_mol": 0.00}
{"conformer": "2", "shape": "C1-N2-C3-N4 63°; N2-C3-N4-C5 78°; C3-N4-C6-C7 137°; C1-N2-C18-N19 5°", "delta_e_kcal_per_mol": 1.38}
{"conformer": "3", "shape": "C1-N2-C3-N4 91°; N2-C3-N4-C5 144°; C3-N4-C6-C7 112°; C1-N2-C18-N19 -173°", "delta_e_kcal_per_mol": 1.53}
{"conformer": "4", "shape": "C1-N2-C3-N4 63°; N2-C3-N4-C5 80°; C3-N4-C6-C7 136°; C1-N2-C18-N19 -174°", "delta_e_kcal_per_mol": 1.71}

**CC(=O)O[C@@H]1CC[C@@H](C(F)(F)F)C[C@@H]1CO**

{"conformer": "1", "shape": "C1-C2-O4-C5 176°; C2-O4-C5-C6 -143°; C7-C8-C9-F10 58°; C13-C14-C15-O16 177°; C14-C15-O16-H31 81°; hydrogen bond O16-H···O3 2.02 Å", "delta_e_kcal_per_mol": 0.00}
{"conformer": "2", "shape": "C1-C2-O4-C5 179°; C2-O4-C5-C6 -156°; C7-C8-C9-F10 -179°; C13-C14-C15-O16 -61°; C14-C15-O16-H31 -179°; O4 on C5 equatorial; C9 on C8 equatorial; C15 on C14 axial", "delta_e_kcal_per_mol": 0.20}
{"conformer": "3", "shape": "C1-C2-O4-C5 180°; C2-O4-C5-C6 -82°; C7-C8-C9-F10 -177°; C13-C14-C15-O16 62°; C14-C15-O16-H31 -75°; O4 on C5 equatorial; C9 on C8 equatorial; C15 on C14 axial", "delta_e_kcal_per_mol": 0.86}
{"conformer": "4", "shape": "C1-C2-O4-C5 -177°; C2-O4-C5-C6 -81°; C7-C8-C9-F10 178°; C13-C14-C15-O16 175°; C14-C15-O16-H31 -72°", "delta_e_kcal_per_mol": 3.38}
{"conformer": "5", "shape": "C1-C2-O4-C5 180°; C2-O4-C5-C6 -81°; C7-C8-C9-F10 58°; C13-C14-C15-O16 57°; C14-C15-O16-H31 68°", "delta_e_kcal_per_mol": 4.09}

**CC(=O)O[C@@H]1CC[C@@H](C(F)(F)F)C[C@H]1CO**

{"conformer": "1", "shape": "C1-C2-O4-C5 -180°; C2-O4-C5-C6 -80°; C7-C8-C9-F10 -178°; C13-C14-C15-O16 -161°; C14-C15-O16-H31 -47°; O4 on C5 equatorial; C9 on C8 equatorial; C15 on C14 equatorial", "delta_e_kcal_per_mol": 0.00}
{"conformer": "2", "shape": "C1-C2-O4-C5 179°; C2-O4-C5-C6 -142°; C7-C8-C9-F10 61°; C13-C14-C15-O16 -169°; C14-C15-O16-H31 -97°; O4 on C5 equatorial; C9 on C8 equatorial; C15 on C14 equatorial; hydrogen bond O16-H···O3 2.10 Å", "delta_e_kcal_per_mol": 0.79}
{"conformer": "3", "shape": "C1-C2-O4-C5 -180°; C2-O4-C5-C6 66°; C7-C8-C9-F10 62°; C13-C14-C15-O16 67°; C14-C15-O16-H31 81°; O4 on C5 equatorial; C9 on C8 equatorial; C15 on C14 equatorial", "delta_e_kcal_per_mol": 2.41}
{"conformer": "4", "shape": "C1-C2-O4-C5 175°; C2-O4-C5-C6 64°; C7-C8-C9-F10 -178°; C13-C14-C15-O16 -173°; C14-C15-O16-H31 -64°; O4 on C5 equatorial; C9 on C8 equatorial; C15 on C14 equatorial", "delta_e_kcal_per_mol": 3.00}

**CC(=O)O[C@@H]1CC[C@H](C(F)(F)F)C[C@@H]1CO**

{"conformer": "1", "shape": "C1-C2-O4-C5 -179°; C2-O4-C5-C6 -82°; C7-C8-C9-F10 178°; C13-C14-C15-O16 176°; C14-C15-O16-H31 176°; O4 on C5 axial; C9 on C8 equatorial; C15 on C14 equatorial", "delta_e_kcal_per_mol": 0.00}
{"conformer": "2", "shape": "C1-C2-O4-C5 180°; C2-O4-C5-C6 -79°; C7-C8-C9-F10 58°; C13-C14-C15-O16 -50°; C14-C15-O16-H31 -49°; O4 on C5 axial; C9 on C8 equatorial; C15 on C14 equatorial", "delta_e_kcal_per_mol": 0.19}
{"conformer": "3", "shape": "C1-C2-O4-C5 -177°; C2-O4-C5-C6 -90°; C7-C8-C9-F10 -63°; C13-C14-C15-O16 -59°; C14-C15-O16-H31 62°; O4 on C5 axial; C9 on C8 equatorial; C15 on C14 equatorial", "delta_e_kcal_per_mol": 2.75}
{"conformer": "4", "shape": "C1-C2-O4-C5 178°; C2-O4-C5-C6 -142°; C7-C8-C9-F10 62°; C13-C14-C15-O16 169°; C14-C15-O16-H31 75°; hydrogen bond O16-H···O3 1.93 Å", "delta_e_kcal_per_mol": 3.61}
{"conformer": "5", "shape": "C1-C2-O4-C5 179°; C2-O4-C5-C6 -160°; C7-C8-C9-F10 54°; C13-C14-C15-O16 -68°; C14-C15-O16-H31 -72°", "delta_e_kcal_per_mol": 5.32}